**Computed enthalpies of isomers (gas phase, 298.15 K)**

C3H4N4O (±0.8 kJ/mol)

isomer: enthalpy above the lowest of these (kJ/mol)
O/N=C\c1nnc[nH]1: 0.0
O/N=C/c1nnc[nH]1: 3.5

C12H17NO (±3 kJ/mol)

CCCNC(=O)Cc1ccc(C)cc1: 0.0
CC(C)CNC(=O)Cc1ccccc1: 1.9
CC(C)CC(=O)NCc1ccccc1: 6.4
CCCC(=O)NCCc1ccccc1: 6.5
CCCNC(=O)CCc1ccccc1: 6.5
CCC(=O)N(C)CCc1ccccc1: 35.2
CCN(C)C(=O)CCc1ccccc1: 38.3
CCCN(C)C(=O)Cc1ccccc1: 39.2
CCCC(=O)N(C)Cc1ccccc1: 42.6
CN(C)CC(=O)CCc1ccccc1: 115.6
CC(C)(C)/C=N/COc1ccccc1: 127.4
CC(C)(C)CO/C=C/c1ccncc1: 138.5

C8H11NO2 (±0.9 kJ/mol)

CC(=O)O[C@H]1CC[C@@H](C#N)C1: 0.0
CC(=O)O[C@H]1CC[C@H](C#N)C1: 2.0

C6H13NO3S (±0.9 kJ/mol)

COC/N=C(\C[S@](C)=O)OC: 0.0
COC/N=C(/C[S@](C)=O)OC: 11.7

C18H29NO3 (±1.3 kJ/mol)

CC(C)(C)CC(C)(C)[C@H]1CC[C@@H](C=O)[C@H](Oc2ccno2)C1: 0.0
CC(C)(C)CC(C)(C)[C@H]1CC[C@H](C=O)[C@H](Oc2ccno2)C1: 6.0
CC(C)(C)CC(C)(C)[C@H]1CC[C@@H](C=O)[C@@H](Oc2ccno2)C1: 8.1
CC(C)(C)CC(C)(C)[C@H]1CC[C@H](C=O)[C@@H](Oc2ccno2)C1: 8.7

C8H17F3N4O5S2 (±1.3 kJ/mol)

NCCS(=O)(=O)[C@](NN)(OC(F)(F)F)S(=O)(=O)[C@H]1C[C@@H]1CN: 0.0
NCCS(=O)(=O)[C@](NN)(OC(F)(F)F)S(=O)(=O)[C@@H]1C[C@H]1CN: 5.0
NCCS(=O)(=O)[C@](NN)(OC(F)(F)F)S(=O)(=O)[C@H]1C[C@H]1CN: 13.7
NCCS(=O)(=O)[C@](NN)(OC(F)(F)F)S(=O)(=O)[C@@H]1C[C@@H]1CN: 14.8

C4H3ClF3NO (±0.8 kJ/mol)

O=C1N[C@H](C(F)(F)F)[C@H]1Cl: 0.0
O=C1N[C@H](C(F)(F)F)[C@@H]1Cl: 9.6

C8H13NO3 (±0.9 kJ/mol)

CO[C@H]1CC[C@H](NC(C)=O)C1=O: 0.0
CO[C@H]1CC[C@@H](NC(C)=O)C1=O: 0.5